Conformers, computed (isolated molecules, atoms numbered as in the SMILES, hydrogens last, from a machine-learned potential, ±0.4 kJ/mol)

COC[C@H]1[C@@H](S)CN[C@](OC)(C(C)C)[C@]1(F)CCO

conformer: shape | ΔE (kJ/mol)
1: C1-O2-C3-C4 -174°; O2-C3-C4-C5 -31°; C4-C5-S6-H27 65°; N8-C9-O10-C11 -43°; N8-C9-C12-C13 -176°; C3 on C4 axial; S6 on C5 equatorial; O10 on C9 axial; C12 on C9 equatorial; F16 on C15 equatorial; C17 on C15 axial | 0.00
2: C1-O2-C3-C4 -169°; O2-C3-C4-C5 56°; C4-C5-S6-H27 72°; N8-C9-O10-C11 31°; N8-C9-C12-C13 59° | 4.69
3: C1-O2-C3-C4 82°; O2-C3-C4-C5 90°; C4-C5-S6-H27 12°; N8-C9-O10-C11 -49°; N8-C9-C12-C13 175°; C3 on C4 axial; S6 on C5 equatorial; O10 on C9 axial; C12 on C9 equatorial; F16 on C15 equatorial; C17 on C15 axial | 6.43
4: C1-O2-C3-C4 177°; O2-C3-C4-C5 142°; C4-C5-S6-H27 71°; N8-C9-O10-C11 29°; N8-C9-C12-C13 -79°; C3 on C4 equatorial; S6 on C5 axial; O10 on C9 equatorial; C12 on C9 axial; F16 on C15 axial; C17 on C15 equatorial | 9.29
5: C1-O2-C3-C4 -170°; O2-C3-C4-C5 58°; C4-C5-S6-H27 73°; N8-C9-O10-C11 180°; N8-C9-C12-C13 61° | 10.29

CC(=O)N/C=C(/C)CCl

1: C1-C2-N4-C5 171°; C2-N4-C5-C6 172°; C5-C6-C8-Cl9 74° | 0.00
2: C1-C2-N4-C5 3°; C2-N4-C5-C6 -165°; C5-C6-C8-Cl9 -82° | 8.54
3: C1-C2-N4-C5 -178°; C2-N4-C5-C6 179°; C5-C6-C8-Cl9 8° | 10.23
4: C1-C2-N4-C5 168°; C2-N4-C5-C6 58°; C5-C6-C8-Cl9 131° | 13.64
5: C1-C2-N4-C5 -175°; C2-N4-C5-C6 46°; C5-C6-C8-Cl9 56° | 18.57

CC(=O)N/C=C(\C)CCl

1: C1-C2-N4-C5 179°; C2-N4-C5-C6 -178°; C5-C6-C8-Cl9 114° | 0.00
2: C1-C2-N4-C5 176°; C2-N4-C5-C6 -180°; C5-C6-C8-Cl9 -113° | 0.10
3: C1-C2-N4-C5 -1°; C2-N4-C5-C6 -179°; C5-C6-C8-Cl9 -112° | 6.13
4: C1-C2-N4-C5 -178°; C2-N4-C5-C6 179°; C5-C6-C8-Cl9 -1° | 10.59
5: C1-C2-N4-C5 0°; C2-N4-C5-C6 180°; C5-C6-C8-Cl9 0° | 11.99

O=C(O)[C@H]1CCC[C@H](OP(=O)(O)O)C1

1: O1-C2-O3-H15 0°; O1-C2-C4-C5 -108°; C7-C8-O9-P10 73°; C8-O9-P10-O11 31°; O9-P10-O12-H24 -95°; C2 on C4 equatorial; O9 on C8 axial | 0.00
2: O1-C2-O3-H15 -1°; O1-C2-C4-C5 -15°; C7-C8-O9-P10 116°; C8-O9-P10-O11 -56°; O9-P10-O12-H24 -156°; C2 on C4 equatorial; O9 on C8 axial | 1.41
3: O1-C2-O3-H15 0°; O1-C2-C4-C5 -114°; C7-C8-O9-P10 153°; C8-O9-P10-O11 63°; O9-P10-O12-H24 143°; C2 on C4 axial; O9 on C8 equatorial | 2.84
4: O1-C2-O3-H15 0°; O1-C2-C4-C5 107°; C7-C8-O9-P10 148°; C8-O9-P10-O11 44°; O9-P10-O12-H24 -109°; C2 on C4 equatorial; O9 on C8 axial | 9.98
5: O1-C2-O3-H15 1°; O1-C2-C4-C5 -96°; C7-C8-O9-P10 107°; C8-O9-P10-O11 52°; O9-P10-O12-H24 -109° | 23.36